## Calculated effects of one substituent (isolated molecules, 298.15 K, ±2 kJ/mol)

### Bond dissociation enthalpy

substituent  molecule                           product                                    bond dissociation enthalpy (kJ/mol)
methoxy      C#Cc1cc2cccc(OC)c2[nH]1            C#Cc1cc2c[c]cc(OC)c2[nH]1 + [H]            472
isopropyl    C#Cc1cc2cccc(C(C)C)c2[nH]1         C#Cc1cc2c[c]cc(C(C)C)c2[nH]1 + [H]         472
amino        C#Cc1cc2cccc(N)c2[nH]1             C#Cc1cc2c[c]cc(N)c2[nH]1 + [H]             472
cyclopropyl  C#Cc1cc2cccc(C3CC3)c2[nH]1         C#Cc1cc2c[c]cc(C3CC3)c2[nH]1 + [H]         473
methylthio   C#Cc1cc2cccc(SC)c2[nH]1            C#Cc1cc2c[c]cc(SC)c2[nH]1 + [H]            473
hydroxy      C#Cc1cc2cccc(O)c2[nH]1             C#Cc1cc2c[c]cc(O)c2[nH]1 + [H]             473
mercapto     C#Cc1cc2cccc(S)c2[nH]1             C#Cc1cc2c[c]cc(S)c2[nH]1 + [H]             473
ethynyl      C#Cc1cc2cccc(C#C)c2[nH]1           C#Cc1cc2c[c]cc(C#C)c2[nH]1 + [H]           474
fluoro       C#Cc1cc2cccc(F)c2[nH]1             C#Cc1cc2c[c]cc(F)c2[nH]1 + [H]             474
carboxy      C#Cc1cc2cccc(C(=O)O)c2[nH]1        C#Cc1cc2c[c]cc(C(=O)O)c2[nH]1 + [H]        475
cyano        C#Cc1cc2cccc(C#N)c2[nH]1           C#Cc1cc2c[c]cc(C#N)c2[nH]1 + [H]           476
nitro        C#Cc1cc2cccc([N+](=O)[O-])c2[nH]1  C#Cc1cc2c[c]cc([N+](=O)[O-])c2[nH]1 + [H]  477

### Hydrogenation of the C=O bond with [H][H]

substituent      molecule             product             reaction enthalpy (kJ/mol)
methoxycarbonyl  COC(=O)CC(=O)CN      COC(=O)CC(O)CN      -79
ethynyl          C#CCC(=O)CN          C#CCC(O)CN          -75
methylsulfonyl   CS(=O)(=O)CC(=O)CN   CS(=O)(=O)CC(O)CN   -75
mercapto         NCC(=O)CS            NCC(O)CS            -70
cyclopropyl      NCC(=O)CC1CC1        NCC(O)CC1CC1        -69
amino            NCC(=O)CN            NCC(O)CN            -69
4-fluorophenyl   NCC(=O)Cc1ccc(F)cc1  NCC(O)Cc1ccc(F)cc1  -69
vinyl            C=CCC(=O)CN          C=CCC(O)CN          -68
benzyl           NCC(=O)CCc1ccccc1    NCC(O)CCc1ccccc1    -67
methylthio       CSCC(=O)CN           CSCC(O)CN           -65
isopropyl        CC(C)CC(=O)CN        CC(C)CC(O)CN        -64
tert-butyl       CC(C)(C)CC(=O)CN     CC(C)(C)CC(O)CN     -63

### Hydrolysis of the C(=O)-N bond with O

substituent     molecule                    product                       reaction enthalpy (kJ/mol)
bromo           CC(=O)CCN(C=O)CBr           CC(=O)CCNCBr + O=CO           23
fluoro          CC(=O)CCN(C=O)CF            CC(=O)CCNCF + O=CO            23
phenoxy         CC(=O)CCN(C=O)COc1ccccc1    CC(=O)CCNCOc1ccccc1 + O=CO    29
propynyl        CC#CCN(C=O)CCC(C)=O         CC#CCNCCC(C)=O + O=CO         35
trimethylsilyl  CC(=O)CCN(C=O)C[Si](C)(C)C  CC(=O)CCNC[Si](C)(C)C + O=CO  37
H               CC(=O)CCN(C)C=O             CNCCC(C)=O + O=CO             39
amino           CC(=O)CCN(C=O)CN            CC(=O)CCNCN + O=CO            41
hydroxy         CC(=O)CCN(C=O)CO            CC(=O)CCNCO + O=CO            42